Enthalpies of isomers of C11H11NO3, calculated (isolated molecules, 298.15 K, from a machine-learned potential, ±0.2 kcal/mol)

| isomer | enthalpy above the lowest of these (kcal/mol) |
| --- | --- |
| O=C(/C=C/[N+](=O)[O-])CCc1ccccc1 | 0.0 |
| O=C(/C=C\[N+](=O)[O-])CCc1ccccc1 | 2.7 |